Computed effects of one substituent (isolated molecules, 298.15 K, machine-learned potential, ±3 kJ/mol)

Bond dissociation enthalpy:

substituent,molecule,product,bond dissociation enthalpy (kJ/mol)
formyl,CCc1cccc(S(=O)(=O)NCC=O)c1,CCc1[c]ccc(S(=O)(=O)NCC=O)c1 + [H],472
H,CCc1cccc(S(=O)(=O)NC)c1,CCc1[c]ccc(S(=O)(=O)NC)c1 + [H],472
methoxy,CCc1cccc(S(=O)(=O)NCOC)c1,CCc1[c]ccc(S(=O)(=O)NCOC)c1 + [H],473
cyclopropyl,CCc1cccc(S(=O)(=O)NCC2CC2)c1,CCc1[c]ccc(S(=O)(=O)NCC2CC2)c1 + [H],472
ethynyl,C#CCNS(=O)(=O)c1cccc(CC)c1,C#CCNS(=O)(=O)c1cc[c]c(CC)c1 + [H],472
ethyl,CCCNS(=O)(=O)c1cccc(CC)c1,CCCNS(=O)(=O)c1cc[c]c(CC)c1 + [H],472
carbamoyl,CCc1cccc(S(=O)(=O)NCC(N)=O)c1,CCc1[c]ccc(S(=O)(=O)NCC(N)=O)c1 + [H],473
chloro,CCc1cccc(S(=O)(=O)NCCl)c1,CCc1[c]ccc(S(=O)(=O)NCCl)c1 + [H],473
bromo,CCc1cccc(S(=O)(=O)NCBr)c1,CCc1[c]ccc(S(=O)(=O)NCBr)c1 + [H],473
methylthio,CCc1cccc(S(=O)(=O)NCSC)c1,CCc1[c]ccc(S(=O)(=O)NCSC)c1 + [H],473
mercapto,CCc1cccc(S(=O)(=O)NCS)c1,CCc1[c]ccc(S(=O)(=O)NCS)c1 + [H],473
fluoro,CCc1cccc(S(=O)(=O)NCF)c1,CCc1[c]ccc(S(=O)(=O)NCF)c1 + [H],473

Proton affinity:

substituent,molecule,product,proton affinity (kJ/mol)
vinyl,C=CC(NC(=O)c1ccccc1)[N+](=O)[O-],C=CC(NC(=[OH+])c1ccccc1)[N+](=O)[O-],867
ethynyl,C#CC(NC(=O)c1ccccc1)[N+](=O)[O-],C#CC(NC(=[OH+])c1ccccc1)[N+](=O)[O-],865
mercapto,O=C(NC(S)[N+](=O)[O-])c1ccccc1,O=[N+]([O-])C(S)NC(=[OH+])c1ccccc1,853
acetamido,CC(=O)NC(NC(=O)c1ccccc1)[N+](=O)[O-],CC(=O)NC(NC(=[OH+])c1ccccc1)[N+](=O)[O-],898
bromo,O=C(NC(Br)[N+](=O)[O-])c1ccccc1,O=[N+]([O-])C(Br)NC(=[OH+])c1ccccc1,845
methylsulfonyl,CS(=O)(=O)C(NC(=O)c1ccccc1)[N+](=O)[O-],CS(=O)(=O)C(NC(=[OH+])c1ccccc1)[N+](=O)[O-],863
hydroxy,O=C(NC(O)[N+](=O)[O-])c1ccccc1,O=[N+]([O-])C(O)NC(=[OH+])c1ccccc1,866
methyl,CC(NC(=O)c1ccccc1)[N+](=O)[O-],CC(NC(=[OH+])c1ccccc1)[N+](=O)[O-],877
dimethylamino,CN(C)C(NC(=O)c1ccccc1)[N+](=O)[O-],CN(C)C(NC(=[OH+])c1ccccc1)[N+](=O)[O-],911
nitro,O=C(NC([N+](=O)[O-])[N+](=O)[O-])c1ccccc1,O=[N+]([O-])C(NC(=[OH+])c1ccccc1)[N+](=O)[O-],826
carboxy,O=C(NC(C(=O)O)[N+](=O)[O-])c1ccccc1,O=C(O)C(NC(=[OH+])c1ccccc1)[N+](=O)[O-],860
cyano,N#CC(NC(=O)c1ccccc1)[N+](=O)[O-],N#CC(NC(=[OH+])c1ccccc1)[N+](=O)[O-],821